## Heats of reaction (calculated, isolated molecules, 298.15 K, from a machine-learned potential, ±0.6 kcal/mol)

reaction: reaction enthalpy (kcal/mol) | ΔG (kcal/mol)
O=C(O)C1(S)COOC1 + CN → CNC(=O)C1(S)COOC1 + O: -9.3 | -8.5
O=C(O)C1(S)COOC1 + C → CC1(S)COOC1 + O=CO: 5.9 | 3.9
O=C(O)C1(S)COOC1 + CO → COC(=O)C1(S)COOC1 + O: -5.6 | -4.5
O=C(O)c1nnc(F)s1 + C → Cc1nnc(F)s1 + O=CO: 3.1 | 0.6
O=C(O)c1nnc(F)s1 + CO → COC(=O)c1nnc(F)s1 + O: -4.3 | -3.5
O=C(O)c1nnc(F)s1 → Fc1nncs1 + O=C=O: -7.4 | -18.2
O=C(O)c1nnc(F)s1 + CN → CNC(=O)c1nnc(F)s1 + O: -12.3 | -12.1